Geometry, calculated (gas phase, Å, at the energy minimum)

19
C7H8N2OS
C -1.050 1.448 -2.064
C -2.188 0.675 -1.913
H -1.008 2.211 -2.830
C -2.192 -0.294 -0.911
H -3.043 0.824 -2.557
S -3.630 -1.279 -0.713
H -1.013 -1.179 0.681
C 1.547 -0.497 1.406
H -3.168 -2.010 0.306
C -1.068 -0.449 -0.108
O 0.801 -1.338 1.868
C 2.953 -0.308 1.919
H 2.942 -0.413 3.000
N 1.208 0.336 0.372
H 1.887 1.009 0.055
C 0.018 0.388 -0.357
H 3.381 0.654 1.646
H 3.578 -1.100 1.509
N 0.044 1.322 -1.310

Structure: CC(=O)Nc1cc(S)ccn1

20
C7H7N3O3
O 1.498 -0.997 -1.789
C 0.474 -0.300 0.769
H 1.312 -0.856 0.387
O 2.143 -1.365 2.607
H -0.183 -1.159 -4.070
N -0.375 0.262 -1.467
C -0.830 0.571 2.617
C 0.318 -0.254 -3.729
C 0.245 -0.145 2.120
N -1.504 1.012 0.357
H -0.989 0.680 3.676
C -1.677 1.132 1.674
C -0.454 0.313 -0.078
O 0.943 -0.638 4.260
C 0.564 -0.374 -2.247
H 1.278 -0.190 -4.232
N 1.187 -0.767 3.070
H -1.118 0.765 -1.922
H -0.295 0.605 -3.990
H -2.538 1.706 1.986

Structure: CC(=O)Nc1cc([N+](=O)[O-])ccn1

21
C8H7F3N2O
C -0.257 0.144 2.472
F -0.959 -3.757 0.110
N 0.357 0.820 -1.112
C -0.598 -1.749 1.290
F -0.134 -3.909 2.093
C 0.742 2.124 -1.346
C -0.294 -1.136 0.091
C 0.073 0.875 1.335
F -2.202 -3.382 1.827
O 0.887 2.944 -0.467
H 1.628 3.279 -2.884
C -0.977 -3.210 1.334
C 0.054 0.218 0.107
H 0.336 1.916 1.402
C 0.935 2.448 -2.806
H -0.250 0.634 3.436
H 0.285 0.225 -1.919
H -0.021 2.755 -3.227
H 1.309 1.601 -3.376
N -0.589 -1.145 2.477
H -0.326 -1.694 -0.834

Structure: CC(=O)Nc1ccnc(C(F)(F)F)c1

20
C8H8N2O2
H 0.181 2.954 2.416
O -3.176 -2.789 0.086
C -1.244 -1.880 -0.966
C 1.205 2.738 2.116
C 0.062 -0.048 -0.159
H 1.728 0.419 -1.444
H -2.475 -3.543 -1.658
H 1.706 2.231 2.940
C 0.876 -0.218 -1.280
N 0.264 0.928 0.816
N -0.479 -2.061 -2.048
H 1.731 3.664 1.908
C 1.272 1.865 0.888
H -0.410 0.939 1.562
C -2.394 -2.816 -0.836
H -1.701 -0.839 0.837
C 0.556 -1.231 -2.178
H 1.175 -1.376 -3.052
O 2.149 1.968 0.057
C -1.025 -0.907 -0.006

Structure: CC(=O)Nc1ccnc(C=O)c1

18
C7H7ClN2O
C -0.357 3.118 0.879
Cl 1.137 -2.874 -3.216
H 0.316 1.480 -0.849
H -0.571 -1.083 1.712
H -1.288 3.419 0.398
C 0.536 -0.922 -1.480
C -0.233 -1.393 0.739
C 0.107 -0.456 -0.239
H -0.304 3.586 1.855
H -0.377 -3.486 1.147
H 0.474 3.456 0.262
C -0.120 -2.735 0.412
C 0.603 -2.293 -1.672
O -0.710 1.087 2.093
H 0.811 -0.247 -2.278
C -0.360 1.621 1.064
N 0.044 0.925 -0.056
N 0.292 -3.205 -0.772

Structure: CC(=O)Nc1ccnc(Cl)c1

20
C7H9N3O
H -3.199 -0.514 2.390
N -1.057 0.462 0.711
N 2.966 -1.332 -1.329
N 1.705 0.237 -2.441
C -1.149 -0.258 1.878
H 1.134 -1.155 0.589
C -2.355 0.093 2.716
H -1.777 1.143 0.550
C 0.655 1.066 -2.453
H -1.099 1.857 -1.512
C 1.848 -0.528 -1.359
O -0.357 -1.116 2.205
C -0.108 0.346 -0.310
H 2.919 -2.149 -0.747
H 0.553 1.681 -3.338
C 0.970 -0.518 -0.263
H -2.137 -0.149 3.750
C -0.271 1.166 -1.437
H 3.390 -1.474 -2.229
H -2.631 1.142 2.632

Structure: CC(=O)Nc1ccnc(N)c1